Reaction thermochemistry, computed (isolated molecules, 298.15 K, ±2 kJ/mol)

reaction: heat of reaction (kJ/mol) | ΔG (kJ/mol)
- O=C(O)NC(=O)O + water, O ⇌ NC(=O)O + O=C(O)O: 5 | -1